Vibrations, computed (gas phase, harmonic):

CC(C)[C@H](C)CSc1nc(Cl)n[nH]1, C8H14ClN3S

Frequencies (harmonic, cm-1): 28, 29, 37, 63, 140, 162, 185, 206, 218, 254, 269, 295, 310, 322, 337, 396, 415, 452, 454, 503, 549, 590, 692, 729, 748, 789, 845, 901, 933, 951, 975, 997, 1031, 1037, 1046, 1123, 1144, 1149, 1187, 1214, 1241, 1250, 1280, 1316, 1341, 1352, 1385, 1390, 1405, 1408, 1419, 1426, 1454, 1481, 1493, 1499, 1506, 1516, 1518, 1520, 1522, 3019, 3032, 3034, 3040, 3046, 3061, 3104, 3108, 3109, 3111, 3114, 3125, 3126, 3672
Zero-point energy: 6.021 eV
Entropy at 298.15 K (vibrations below 60 cm^-1 counted as 60): 504.3 J/(mol K)
Rotational constants (GHz): 0.878, 0.348, 0.273

O=C(Oc1ccnnc1)c1cnnc2ccccc12, C13H8N4O2

Frequencies (harmonic, cm-1): 18, 31, 46, 79, 108, 173, 180, 197, 220, 277, 371, 376, 388, 410, 461, 468, 510, 523, 531, 555, 606, 656, 671, 681, 752, 755, 793, 798, 812, 830, 845, 879, 896, 911, 941, 952, 990, 995, 1007, 1016, 1021, 1037, 1067, 1079, 1116, 1154, 1167, 1178, 1206, 1222, 1263, 1280, 1296, 1310, 1321, 1395, 1410, 1445, 1478, 1482, 1543, 1572, 1611, 1615, 1620, 1662, 1802, 3192, 3198, 3200, 3204, 3218, 3232, 3244, 3247
Zero-point energy: 5.257 eV
Entropy at 298.15 K (vibrations below 60 cm^-1 counted as 60): 501.2 J/(mol K)
Rotational constants (GHz): 1.106, 0.185, 0.164

CNc1ccncc1O, C6H8N2O

Frequencies (harmonic, cm-1): 102, 167, 204, 219, 285, 315, 329, 418, 455, 525, 539, 603, 626, 756, 795, 825, 862, 902, 969, 1076, 1095, 1152, 1163, 1188, 1221, 1265, 1299, 1354, 1376, 1459, 1474, 1496, 1508, 1535, 1569, 1635, 1665, 3010, 3082, 3136, 3145, 3174, 3211, 3649, 3842
Zero-point energy: 3.761 eV
Entropy at 298.15 K (vibrations below 60 cm^-1 counted as 60): 370.2 J/(mol K)
Rotational constants (GHz): 2.648, 1.530, 0.977